Bond dissociation enthalpy by substituent, computed (gas phase, 298.15 K, from a machine-learned potential, ±0.5 kcal/mol):

substituent	molecule	product	bond dissociation enthalpy (kcal/mol)
vinyl	C=CC1CC(=O)N(C(C)(C)C)C1	C=C[C]1CC(=O)N(C(C)(C)C)C1 + [H]	83.2
phenyl	CC(C)(C)N1CC(c2ccccc2)CC1=O	CC(C)(C)N1C[C](c2ccccc2)CC1=O + [H]	84.9
ethynyl	C#CC1CC(=O)N(C(C)(C)C)C1	C#C[C]1CC(=O)N(C(C)(C)C)C1 + [H]	86.6
formyl	CC(C)(C)N1CC(C=O)CC1=O	CC(C)(C)N1C[C](C=O)CC1=O + [H]	87.7
acetyl	CC(=O)C1CC(=O)N(C(C)(C)C)C1	CC(=O)[C]1CC(=O)N(C(C)(C)C)C1 + [H]	88.0
cyano	CC(C)(C)N1CC(C#N)CC1=O	CC(C)(C)N1C[C](C#N)CC1=O + [H]	90.0
carboxy	CC(C)(C)N1CC(C(=O)O)CC1=O	CC(C)(C)N1C[C](C(=O)O)CC1=O + [H]	90.1
methoxycarbonyl	COC(=O)C1CC(=O)N(C(C)(C)C)C1	COC(=O)[C]1CC(=O)N(C(C)(C)C)C1 + [H]	90.3
carbamoyl	CC(C)(C)N1CC(C(N)=O)CC1=O	CC(C)(C)N1C[C](C(N)=O)CC1=O + [H]	90.9
dimethylamino	CN(C)C1CC(=O)N(C(C)(C)C)C1	CN(C)[C]1CC(=O)N(C(C)(C)C)C1 + [H]	91.4
amino	CC(C)(C)N1CC(N)CC1=O	CC(C)(C)N1C[C](N)CC1=O + [H]	91.6
methylthio	CSC1CC(=O)N(C(C)(C)C)C1	CS[C]1CC(=O)N(C(C)(C)C)C1 + [H]	91.7
mercapto	CC(C)(C)N1CC(S)CC1=O	CC(C)(C)N1C[C](S)CC1=O + [H]	92.9
nitro	CC(C)(C)N1CC([N+](=O)[O-])CC1=O	CC(C)(C)N1C[C]([N+](=O)[O-])CC1=O + [H]	93.7
acetamido	CC(=O)NC1CC(=O)N(C(C)(C)C)C1	CC(=O)N[C]1CC(=O)N(C(C)(C)C)C1 + [H]	93.8
cyclopropyl	CC(C)(C)N1CC(C2CC2)CC1=O	CC(C)(C)N1C[C](C2CC2)CC1=O + [H]	95.0
methoxy	COC1CC(=O)N(C(C)(C)C)C1	CO[C]1CC(=O)N(C(C)(C)C)C1 + [H]	95.1
hydroxy	CC(C)(C)N1CC(O)CC1=O	CC(C)(C)N1C[C](O)CC1=O + [H]	95.4
tert-butyl	CC(C)(C)C1CC(=O)N(C(C)(C)C)C1	CC(C)(C)[C]1CC(=O)N(C(C)(C)C)C1 + [H]	95.9
chloro	CC(C)(C)N1CC(Cl)CC1=O	CC(C)(C)N1C[C](Cl)CC1=O + [H]	96.3
methyl	CC1CC(=O)N(C(C)(C)C)C1	C[C]1CC(=O)N(C(C)(C)C)C1 + [H]	96.4
ethyl	CCC1CC(=O)N(C(C)(C)C)C1	CC[C]1CC(=O)N(C(C)(C)C)C1 + [H]	96.8
benzyl	CC(C)(C)N1CC(Cc2ccccc2)CC1=O	CC(C)(C)N1C[C](Cc2ccccc2)CC1=O + [H]	97.1
isopropyl	CC(C)C1CC(=O)N(C(C)(C)C)C1	CC(C)[C]1CC(=O)N(C(C)(C)C)C1 + [H]	97.2
bromo	CC(C)(C)N1CC(Br)CC1=O	CC(C)(C)N1C[C](Br)CC1=O + [H]	97.2
aminomethyl	CC(C)(C)N1CC(CN)CC1=O	CC(C)(C)N1C[C](CN)CC1=O + [H]	97.3
hydroxymethyl	CC(C)(C)N1CC(CO)CC1=O	CC(C)(C)N1C[C](CO)CC1=O + [H]	97.9
H	CC(C)(C)N1CCCC1=O	CC(C)(C)N1C[CH]CC1=O + [H]	98.2
methylsulfonyl	CC(C)(C)N1CC(S(C)(=O)=O)CC1=O	CC(C)(C)N1C[C](S(C)(=O)=O)CC1=O + [H]	98.4
trifluoromethyl	CC(C)(C)N1CC(C(F)(F)F)CC1=O	CC(C)(C)N1C[C](C(F)(F)F)CC1=O + [H]	99.3
acetoxy	CC(=O)OC1CC(=O)N(C(C)(C)C)C1	CC(=O)O[C]1CC(=O)N(C(C)(C)C)C1 + [H]	99.3
fluoro	CC(C)(C)N1CC(F)CC1=O	CC(C)(C)N1C[C](F)CC1=O + [H]	100.2